Proton affinities of CC(=O)OC(CCO)CCC=O (calculated, isolated molecules, 298.15 K, ±0.5 kcal/mol)

ion formed              atom  proton affinity (kcal/mol)
CC(=[OH+])OC(CCO)CCC=O  O     207.0
CC(=O)OC(CCO)CCC=[OH+]  O     205.8
CC(=O)[OH+]C(CCO)CCC=O  O     200.9